Conformers (computed, isolated molecules, atoms numbered as in the SMILES, hydrogens last, from a machine-learned potential, ±0.1 kcal/mol):

**C#CC[C@@](C)(COC)[C@@H]1CC[C@@]1(O)[C@H](CO)N(C)c1ccccc1**

| conformer | shape | relative energy (kcal/mol) |
| --- | --- | --- |
| 1 | C2-C3-C4-C5 64°; C3-C4-C6-O7 -167°; C4-C6-O7-C8 176°; C3-C4-C9-C10 -44°; C11-C12-O13-H41 -161°; hydrogen bond O13-H···O7 1.79 Å | 0.00 |
| 2 | C2-C3-C4-C5 -64°; C3-C4-C6-O7 173°; C4-C6-O7-C8 179°; C3-C4-C9-C10 44°; C11-C12-O13-H41 92° | 1.20 |
| 3 | C2-C3-C4-C5 -62°; C3-C4-C6-O7 56°; C4-C6-O7-C8 -176°; C3-C4-C9-C10 161°; C11-C12-O13-H41 92° | 2.75 |
| 4 | C2-C3-C4-C5 -54°; C3-C4-C6-O7 -168°; C4-C6-O7-C8 176°; C3-C4-C9-C10 -48°; C11-C12-O13-H41 -150°; hydrogen bond O13-H···O7 1.77 Å | 4.46 |
| 5 | C2-C3-C4-C5 65°; C3-C4-C6-O7 -52°; C4-C6-O7-C8 -177°; C3-C4-C9-C10 -52°; C11-C12-O13-H41 52° | 6.60 |

**C#CC[C@@](C)(COC)[C@@H]1CC[C@]1(O)[C@@H](CO)N(C)c1ccccc1**

| conformer | shape | relative energy (kcal/mol) |
| --- | --- | --- |
| 1 | C2-C3-C4-C5 53°; C3-C4-C6-O7 52°; C4-C6-O7-C8 170°; C3-C4-C9-C10 60°; C11-C12-O13-H41 -113° | 0.00 |
| 2 | C2-C3-C4-C5 -59°; C3-C4-C6-O7 52°; C4-C6-O7-C8 176°; C3-C4-C9-C10 56°; C11-C12-O13-H41 -114° | 0.71 |
| 3 | C2-C3-C4-C5 -57°; C3-C4-C6-O7 54°; C4-C6-O7-C8 169°; C3-C4-C9-C10 56°; C11-C12-O13-H41 -125° | 1.57 |
| 4 | C2-C3-C4-C5 -58°; C3-C4-C6-O7 66°; C4-C6-O7-C8 -111°; C3-C4-C9-C10 -54°; C11-C12-O13-H41 -111°; hydrogen bond O16-H···O7 2.13 Å | 2.57 |
| 5 | C2-C3-C4-C5 55°; C3-C4-C6-O7 60°; C4-C6-O7-C8 -180°; C3-C4-C9-C10 -172°; C11-C12-O13-H41 -125° | 3.04 |

**C#CC[C@@](C)(COC)[C@@H]1CC[C@]1(O)[C@H](CO)N(C)c1ccccc1**

| conformer | shape | relative energy (kcal/mol) |
| --- | --- | --- |
| 1 | C2-C3-C4-C5 -62°; C3-C4-C6-O7 58°; C4-C6-O7-C8 -174°; C3-C4-C9-C10 173°; C11-C12-O13-H41 54° | 0.00 |
| 2 | C2-C3-C4-C5 -172°; C3-C4-C6-O7 77°; C4-C6-O7-C8 -174°; C3-C4-C9-C10 -58°; C11-C12-O13-H41 49° | 0.30 |
| 3 | C2-C3-C4-C5 47°; C3-C4-C6-O7 175°; C4-C6-O7-C8 177°; C3-C4-C9-C10 54°; C11-C12-O13-H41 -64° | 1.69 |
| 4 | C2-C3-C4-C5 33°; C3-C4-C6-O7 -63°; C4-C6-O7-C8 -179°; C3-C4-C9-C10 179°; C11-C12-O13-H41 -153°; hydrogen bond O13-H···O16 1.85 Å | 1.97 |
| 5 | C2-C3-C4-C5 -43°; C3-C4-C6-O7 -30°; C4-C6-O7-C8 -94°; C3-C4-C9-C10 61°; C11-C12-O13-H41 -144°; hydrogen bond O13-H···O16 1.88 Å | 2.87 |

**C#CC[C@@](C)(CP(C)C)c1cnc(C#CNO)c(C#N)n1**

| conformer | shape | relative energy (kcal/mol) |
| --- | --- | --- |
| 1 | C2-C3-C4-C5 -61°; C3-C4-C6-P7 176°; C4-C6-P7-C8 -91°; C3-C4-C10-C11 134°; C15-N16-O17-H38 115° | 0.00 |
| 2 | C2-C3-C4-C5 62°; C3-C4-C6-P7 179°; C4-C6-P7-C8 -158°; C3-C4-C10-C11 115°; C15-N16-O17-H38 115° | 0.08 |
| 3 | C2-C3-C4-C5 -61°; C3-C4-C6-P7 61°; C4-C6-P7-C8 -106°; C3-C4-C10-C11 3°; C15-N16-O17-H38 115° | 0.94 |
| 4 | C2-C3-C4-C5 -62°; C3-C4-C6-P7 57°; C4-C6-P7-C8 -173°; C3-C4-C10-C11 175°; C15-N16-O17-H38 -115° | 1.07 |
| 5 | C2-C3-C4-C5 59°; C3-C4-C6-P7 62°; C4-C6-P7-C8 -170°; C3-C4-C10-C11 159°; C15-N16-O17-H38 -115° | 1.87 |

**C#CC[C@@](C)(CSC/C=N\O)[C@@H]1CCOCO1**

| conformer | shape | relative energy (kcal/mol) |
| --- | --- | --- |
| 1 | C2-C3-C4-C5 64°; C3-C4-C6-S7 -62°; C4-C6-S7-C8 -96°; C6-S7-C8-C9 -64°; S7-C8-C9-N10 110°; C4 on C12 equatorial | 0.00 |
| 2 | C2-C3-C4-C5 63°; C3-C4-C6-S7 -63°; C4-C6-S7-C8 174°; C6-S7-C8-C9 -68°; S7-C8-C9-N10 108° | 5.54 |
| 3 | C2-C3-C4-C5 -59°; C3-C4-C6-S7 -170°; C4-C6-S7-C8 153°; C6-S7-C8-C9 -66°; S7-C8-C9-N10 109° | 7.04 |
| 4 | C2-C3-C4-C5 175°; C3-C4-C6-S7 -64°; C4-C6-S7-C8 -95°; C6-S7-C8-C9 -64°; S7-C8-C9-N10 110° | 7.13 |
| 5 | C2-C3-C4-C5 -63°; C3-C4-C6-S7 65°; C4-C6-S7-C8 -166°; C6-S7-C8-C9 -73°; S7-C8-C9-N10 -134° | 7.49 |

**C#CC[C@@](C)(CSC/C=N\O)[C@H]1CCOCO1**

| conformer | shape | relative energy (kcal/mol) |
| --- | --- | --- |
| 1 | C2-C3-C4-C5 -162°; C3-C4-C6-S7 -55°; C4-C6-S7-C8 -124°; C6-S7-C8-C9 67°; S7-C8-C9-N10 -111°; C4 on C12 equatorial | 0.00 |
| 2 | C2-C3-C4-C5 -168°; C3-C4-C6-S7 -63°; C4-C6-S7-C8 160°; C6-S7-C8-C9 -65°; S7-C8-C9-N10 112°; C4 on C12 equatorial | 0.96 |
| 3 | C2-C3-C4-C5 64°; C3-C4-C6-S7 -56°; C4-C6-S7-C8 179°; C6-S7-C8-C9 -65°; S7-C8-C9-N10 107°; C4 on C12 equatorial | 1.91 |
| 4 | C2-C3-C4-C5 61°; C3-C4-C6-S7 62°; C4-C6-S7-C8 -179°; C6-S7-C8-C9 -68°; S7-C8-C9-N10 107°; C4 on C12 equatorial | 2.31 |